**Proton affinities (calculated, gas phase, 298.15 K, machine-learned potential, ±0.02 eV)**

**CC(=O)Cc1cncnc1OC(F)(F)F**

ion formed	atom	proton affinity (eV)
CC(=O)Cc1c[nH+]cnc1OC(F)(F)F	N	9.352
CC(=O)Cc1cnc[nH+]c1OC(F)(F)F	N	8.994
CC(=[OH+])Cc1cncnc1OC(F)(F)F	O	8.444

**CC(=O)Cc1ncn[nH]1**

ion formed	atom	proton affinity (eV)
CC(=O)Cc1[nH]nc[nH+]1	N	9.565
CC(=O)Cc1nc[nH+][nH]1	N	9.243

**CC(=O)Cc1nn[nH]n1**

ion formed	atom	proton affinity (eV)
CC(=O)Cc1n[nH]n[nH+]1	N	9.237
CC(=[OH+])Cc1nn[nH]n1	O	8.727
CC(=O)Cc1nn[nH][nH+]1	N	8.684
CC(=O)Cc1n[nH][nH+]n1	N	8.303